**Proton affinities, computed (isolated molecules, 298.15 K, from a machine-learned potential, ±2 kJ/mol)**

c1cc(SC2CSC2)c2cnnnc2n1:

| ion formed | atom | proton affinity (kJ/mol) |
| --- | --- | --- |
| c1cc(SC2CSC2)c2cn[nH+]nc2n1 | N | 922 |
| c1cc(SC2CSC2)c2cnn[nH+]c2n1 | N | 918 |
| c1cc(SC2CSC2)c2c[nH+]nnc2n1 | N | 912 |
| c1cc(SC2CSC2)c2cnnnc2[nH+]1 | N | 896 |
| c1cc(SC2C[SH+]C2)c2cnnnc2n1 | S | 796 |
| c1cc([SH+]C2CSC2)c2cnnnc2n1 | S | 769 |

NC(=O)CC=Cc1ccccc1:

| ion formed | atom | proton affinity (kJ/mol) |
| --- | --- | --- |
| NC(=[OH+])CC=Cc1ccccc1 | O | 898 |

CCCC(CN)CC=O:

| ion formed | atom | proton affinity (kJ/mol) |
| --- | --- | --- |
| CCCC(C[NH3+])CC=O | N | 969 |

O=[N+]([O-])CNS(=O)(=O)CCl:

| ion formed | atom | proton affinity (kJ/mol) |
| --- | --- | --- |
| O=[N+]([O-])CNS(=O)(=[OH+])CCl | O | 760 |